Bonds broken and formed, calculated (isolated molecules, 298.15 K, bond dissociation enthalpies in kJ/mol, ±2 kJ/mol)

CCc1cncc(OC(C)=O)c1 + Cl (hydrogen chloride) -> CCCl (chloroethane) + CC(=O)Oc1cccnc1 (3-acetoxypyridine)
Broken: C-C in CCc1cncc(OC(C)=O)c1 431, Cl-H in Cl (hydrogen chloride) 431
Formed: C-Cl in CCCl (chloroethane) 354, C-H in CC(=O)Oc1cccnc1 (3-acetoxypyridine) 473
ΔH = 862 - 827 = 35 kJ/mol

C#CCCC(C)O[N+](=O)[O-] + C (methane) -> CCCC(C)O[N+](=O)[O-] + C#C (acetylene)
Broken: C-C in C#CCCC(C)O[N+](=O)[O-] 526, C-H in C (methane) 438
Formed: C-C in CCCC(C)O[N+](=O)[O-] 376, C-H in C#C (acetylene) 557
ΔH = 964 - 933 = 31 kJ/mol

COC=CC(=O)OC + F (hydrogen fluoride) -> COC=CF + COC=O (methyl formate)
Broken: C-C in COC=CC(=O)OC 457, F-H in F (hydrogen fluoride) 570
Formed: C-F in COC=CF 500, C-H in COC=O (methyl formate) 416
ΔH = 1027 - 916 = 111 kJ/mol